## Computed bond strengths (gas phase, 298.15 K, some bonds left out, machine-learned potential, ±0.5 kcal/mol)

### C=CCCC(N)C#N

bond	radicals formed	bond dissociation enthalpy (kcal/mol)
C-C	C=CCC[CH]N + [C]#N	113.5
C-H	[CH]=CCCC(N)C#N + [H] (hydrogen atom)	111.6
C-H	C=[C]CCC(N)C#N + [H] (hydrogen atom)	108.0
N-H	C=CCCC([NH])C#N + [H] (hydrogen atom)	102.5
C-C	[CH]=C (vinyl radical) + [CH2]CC(N)C#N	100.9
C-H	C=CC[CH]C(N)C#N + [H] (hydrogen atom)	100.9
C-H	C=C[CH]CC(N)C#N + [H] (hydrogen atom)	85.5
C-H	C=CCC[C](N)C#N + [H] (hydrogen atom)	84.0
C-N	C=CCC[CH]C#N + [NH2] (amino radical)	78.6
C-C	[CH2]C=C (allyl radical) + [CH2]C(N)C#N	77.3
C-C	[CH2]CC=C + N#C[CH]N	75.3

### C=CCCC(N)SC

bond	radicals formed	bond dissociation enthalpy (kcal/mol)
C-H	[CH]=CCCC(N)SC + [H] (hydrogen atom)	111.5
C-H	C=[C]CCC(N)SC + [H] (hydrogen atom)	107.7
C-C	[CH]=C (vinyl radical) + [CH2]CC(N)SC	101.1
N-H	C=CCCC([NH])SC + [H] (hydrogen atom)	100.2
C-H	C=CC[CH]C(N)SC + [H] (hydrogen atom)	98.7
C-H	[CH2]SC(N)CCC=C + [H] (hydrogen atom)	93.2
C-H	C=CCC[C](N)SC + [H] (hydrogen atom)	90.4
C-H	C=C[CH]CC(N)SC + [H] (hydrogen atom)	85.6
C-N	C=CCC[CH]SC + [NH2] (amino radical)	81.4
C-C	[CH2]CC=C + CS[CH]N	81.1
C-C	[CH2]C=C (allyl radical) + [CH2]C(N)SC	74.8
C-S	C=CCCC(N)[S] + [CH3] (methyl radical)	73.0
C-S	C=CCC[CH]N + C[S]	68.0

### CC#CC(C)N

bond	radicals formed	bond dissociation enthalpy (kcal/mol)
C-C	[CH3] (methyl radical) + [C]#CC(C)N	124.5
C-C	[C]#CC + C[CH]N	116.2
C-H	[CH2]C(N)C#CC + [H] (hydrogen atom)	102.9
N-H	CC#CC(C)[NH] + [H] (hydrogen atom)	101.3
C-H	[CH2]C#CC(C)N + [H] (hydrogen atom)	90.7
C-H	CC#C[C](C)N + [H] (hydrogen atom)	81.4
C-N	CC#C[CH]C + [NH2] (amino radical)	74.3
C-C	CC#C[CH]N + [CH3] (methyl radical)	72.9

### CC#CC(N)CSC

bond	radicals formed	bond dissociation enthalpy (kcal/mol)
C-C	[CH3] (methyl radical) + [C]#CC(N)CSC	124.8
C-C	[C]#CC + CSC[CH]N	114.0
N-H	CC#CC([NH])CSC + [H] (hydrogen atom)	101.8
C-H	CC#CC(N)[CH]SC + [H] (hydrogen atom)	94.4
C-H	[CH2]SCC(N)C#CC + [H] (hydrogen atom)	94.0
C-H	[CH2]C#CC(N)CSC + [H] (hydrogen atom)	90.7
C-H	CC#C[C](N)CSC + [H] (hydrogen atom)	78.8
C-N	CC#C[CH]CSC + [NH2] (amino radical)	74.7
C-S	[CH2]C(N)C#CC + C[S]	74.5
C-S	CC#CC(N)C[S] + [CH3] (methyl radical)	73.2
C-C	CC#C[CH]N + [CH2]SC	65.2

### CC(=O)C(N)CCN

bond	radicals formed	bond dissociation enthalpy (kcal/mol)
N-H	CC(=O)C([NH])CCN + [H] (hydrogen atom)	100.8
N-H	CC(=O)C(N)CC[NH] + [H] (hydrogen atom)	99.9
C-H	CC(=O)C(N)[CH]CN + [H] (hydrogen atom)	99.9
C-H	[CH2]C(=O)C(N)CCN + [H] (hydrogen atom)	95.5
C-H	CC(=O)C(N)C[CH]N + [H] (hydrogen atom)	91.9
C-N	[CH2]CC(N)C(C)=O + [NH2] (amino radical)	86.1
C-C	[CH3] (methyl radical) + NCCC(N)[C]=O	83.7
C-C	[CH2]C(N)C(C)=O + [CH2]N	82.5
C-N	CC(=O)[CH]CCN + [NH2] (amino radical)	78.1
C-C	C[C]=O (acetyl radical) + N[CH]CCN	76.9
C-H	CC(=O)[C](N)CCN + [H] (hydrogen atom)	75.2

### CC(=O)C(N)CS

bond	radicals formed	bond dissociation enthalpy (kcal/mol)
N-H	CC(=O)C([NH])CS + [H] (hydrogen atom)	101.3
C-H	[CH2]C(=O)C(N)CS + [H] (hydrogen atom)	96.0
C-H	CC(=O)C(N)[CH]S + [H] (hydrogen atom)	92.8
S-H	CC(=O)C(N)C[S] + [H] (hydrogen atom)	88.3
C-C	[CH3] (methyl radical) + NC([C]=O)CS	84.4
C-N	CC(=O)[CH]CS + [NH2] (amino radical)	78.4
C-H	CC(=O)[C](N)CS + [H] (hydrogen atom)	76.9
C-S	[CH2]C(N)C(C)=O + [SH] (sulfanyl radical)	76.0
C-C	C[C]=O (acetyl radical) + N[CH]CS	75.5